Computed reaction thermochemistry (isolated molecules, 298.15 K, ±0.5 kcal/mol):

reaction: ΔH (kcal/mol) | Gibbs energy of reaction (kcal/mol)
- C=C(C#[N+][O-])CCl + hydrogen chloride, Cl -> C=C(C)C#[N+][O-] + chlorine, ClCl: 25.2 | 24.7
- CC(C#[N+][O-])CBr -> C=C(C)C#[N+][O-] + hydrogen bromide, Br: 12.0 | 1.4
- propene, C=CC + CC#[N+][O-] -> C=C(C)C#[N+][O-] + methane, C: -6.4 | -4.9
- CC(Br)(C#[N+][O-])CBr -> C=C(C)C#[N+][O-] + bromine, BrBr: 21.4 | 9.9
- CC1(C#[N+][O-])CC=CCC1 -> C=C(C)C#[N+][O-] + 1,3-butadiene, C=CC=C: 37.9 | 22.8
- C=CC#[N+][O-] + ethane, CC -> C=C(C)C#[N+][O-] + methane, C: -6.2 | -5.5
- CC(C#[N+][O-])CO -> C=C(C)C#[N+][O-] + water, O: 5.3 | -5.5
- CC(C)C#[N+][O-] -> C=C(C)C#[N+][O-] + hydrogen, [H][H]: 27.2 | 18.8
- CC(O)C#[N+][O-] -> C=CC#[N+][O-] + water, O: 7.7 | -2.9
- [O-][N+]#CCCCl -> C=CC#[N+][O-] + hydrogen chloride, Cl: 11.8 | 1.6
- [O-][N+]#CC(Br)CBr -> C=CC#[N+][O-] + bromine, BrBr: 21.3 | 10.5
- CCC#[N+][O-] -> C=CC#[N+][O-] + hydrogen, [H][H]: 29.3 | 21.1
- [O-][N+]#CC1CC=CCC1 -> C=CC#[N+][O-] + 1,3-butadiene, C=CC=C: 38.4 | 24.0
- ethylene, C=C + CC#[N+][O-] -> C=CC#[N+][O-] + methane, C: -5.6 | -5.1
- CC(Cl)C#[N+][O-] -> C=CC#[N+][O-] + hydrogen chloride, Cl: 10.4 | 0.2
- [O-][N+]#CCCBr -> C=CC#[N+][O-] + hydrogen bromide, Br: 13.9 | 3.6
- [O-][N+]#CCC(Br)CBr -> C=CCC#[N+][O-] + bromine, BrBr: 28.5 | 16.8
- propene, C=CC + CC#[N+][O-] -> C=CCC#[N+][O-] + methane, C: -1.3 | 0.0
- CC(Cl)CC#[N+][O-] -> C=CCC#[N+][O-] + hydrogen chloride, Cl: 17.3 | 6.4
- [O-][N+]#CCC1CC=CCC1 -> C=CCC#[N+][O-] + 1,3-butadiene, C=CC=C: 41.1 | 26.1
- [O-][N+]#CCCCBr -> C=CCC#[N+][O-] + hydrogen bromide, Br: 17.7 | 6.7
- [O-][N+]#CCCCO -> C=CCC#[N+][O-] + water, O: 10.1 | -1.0
- CC(O)CC#[N+][O-] -> C=CCC#[N+][O-] + water, O: 13.4 | 2.2
- C=CC(Cl)C#[N+][O-] + hydrogen chloride, Cl -> C=CCC#[N+][O-] + chlorine, ClCl: 24.2 | 23.7